## Isomers (computed, isolated molecules, 298.15 K)

### C9H7F4NO (±0.7 kcal/mol)

isomer: enthalpy above the lowest of these (kcal/mol)
- O/N=C(\Cc1ccc(F)cc1)C(F)(F)F: 49.8
- O=C(N[C@@H](F)C(F)(F)F)c1ccccc1: 0.4
- O=C(NCC(F)(F)F)c1cccc(F)c1: 0.0

### C8H17BrFNSi (±0.2 kcal/mol)

- C[Si](C)(C)[C@@H]1C[C@H](F)[C@@H](Br)CN1: 0.0
- C[Si](C)(C)[C@@H]1C[C@H](F)[C@H](Br)CN1: 1.8
- C[Si](C)(C)[C@@H]1C[C@@H](F)[C@@H](Br)CN1: 0.7

### C5H9NOS (±0.4 kcal/mol)

- CN[C@@H]1S[C@@H]1C(C)=O: 8.6
- CS[C@@H]1C[N@@]1[C@H]1CO1: 51.0
- N#C[C@@H](CS)CCO: 0.0
- CS[N@@]1C[C@@H]1C(C)=O: 29.3

### C12H12O (±0.6 kcal/mol)

- O=CCC#CCCc1ccccc1: 5.0
- C#C/C=C\Cc1ccc(OC)cc1: 22.2
- C#CCC(=O)c1cccc(CC)c1: 0.0

### C12H14O3 (±0.2 kcal/mol)

- O=C(/C=C/[C@@H](O)CO)Cc1ccccc1: 0.6
- O=C(/C=C\[C@@H](O)CO)Cc1ccccc1: 0.0

### C8H16N2O (±0.2 kcal/mol)

- ON[C@@H]1CN[C@H]2CCC[C@@H]2C1: 0.9
- ON[C@@H]1CN[C@@H]2CCC[C@@H]2C1: 1.7
- ON[C@@H]1CN[C@@H]2CCC[C@H]2C1: 1.5
- ON[C@@H]1CN[C@H]2CCC[C@H]2C1: 0.0

### C13H21N5OS (±0.3 kcal/mol)

- C=C[C@@H]1CCCN1[C@@H](NC(C)=O)c1nc(N(C)C)ns1: 1.5
- C=C[C@@H]1CCCN1[C@H](NC(C)=O)c1nc(N(C)C)ns1: 0.0

### C14H15N3O5S (±0.3 kcal/mol)

- CO[C@@H]1COS[C@H]1Cc1cc(Cc2ncno2)c(C(=O)O)cn1: 0.0
- CO[C@@H]1COS[C@@H]1Cc1cc(Cc2ncno2)c(C(=O)O)cn1: 1.0